**Reaction enthalpies from bond strengths (computed, gas phase, 298.15 K, bond dissociation enthalpies in kJ/mol, from a machine-learned potential, ±2 kJ/mol)**

COc1ccc(C(C)(C)C)o1 + Cl → CC(C)(C)c1ccc(OCCl)o1 + [H][H]
Broken: C-H in COc1ccc(C(C)(C)C)o1 413.3, Cl-H in Cl 431.1
Formed: C-Cl in CC(C)(C)c1ccc(OCCl)o1 346.3, H-H in [H][H] 435.4
ΔH = 844.4 - 781.7 = 62.7 kJ/mol

COc1ccc(CN)o1 + ClCl → COc1oc(CN)cc1Cl + Cl
Broken: C-H in COc1ccc(CN)o1 504.7, Cl-Cl in ClCl 242.0
Formed: C-Cl in COc1oc(CN)cc1Cl 415.1, H-Cl in Cl 431.1
ΔH = 746.7 - 846.2 = -99.5 kJ/mol